Calculated bond lengths and angles (isolated molecules, atoms numbered as in the SMILES, hydrogens last):

CN1CCN[C@@](Br)([C@H](O)NO)CC1

{"bond": "C1-N2", "length_angstrom": 1.453}
{"bond": "N2-C3", "length_angstrom": 1.455}
{"bond": "C3-C4", "length_angstrom": 1.519}
{"bond": "C4-N5", "length_angstrom": 1.453}
{"bond": "N5-C6", "length_angstrom": 1.379}
{"bond": "C6-Br7", "length_angstrom": 2.114}
{"bond": "C6-C8", "length_angstrom": 1.525}
{"bond": "C8-O9", "length_angstrom": 1.408}
{"bond": "C8-N10", "length_angstrom": 1.442}
{"bond": "N10-O11", "length_angstrom": 1.441}
{"bond": "C6-C12", "length_angstrom": 1.523}
{"bond": "C12-C13", "length_angstrom": 1.529}
{"bond": "C13-N2", "length_angstrom": 1.460}

{"angle": "C1-N2-C3", "value_degrees": 109.1}
{"angle": "C1-N2-C13", "value_degrees": 110.1}
{"angle": "C3-N2-C13", "value_degrees": 113.7}
{"angle": "N2-C3-C4", "value_degrees": 114.3}
{"angle": "C3-C4-N5", "value_degrees": 111.7}
{"angle": "C4-N5-C6", "value_degrees": 119.2}
{"angle": "N5-C6-Br7", "value_degrees": 110.6}
{"angle": "N5-C6-C8", "value_degrees": 109.2}
{"angle": "N5-C6-C12", "value_degrees": 113.6}
{"angle": "Br7-C6-C8", "value_degrees": 105.3}
{"angle": "Br7-C6-C12", "value_degrees": 104.1}
{"angle": "C8-C6-C12", "value_degrees": 113.7}
{"angle": "C6-C8-O9", "value_degrees": 108.2}
{"angle": "C6-C8-N10", "value_degrees": 112.3}

[N-]=[N+]=NCCBr

{"bond": "N1=N2", "length_angstrom": 1.133}
{"bond": "N2=N3", "length_angstrom": 1.235}
{"bond": "N3-C4", "length_angstrom": 1.468}
{"bond": "C4-C5", "length_angstrom": 1.512}
{"bond": "C5-Br6", "length_angstrom": 1.942}

{"angle": "N1-N2-N3", "value_degrees": 172.8}
{"angle": "N2-N3-C4", "value_degrees": 114.8}
{"angle": "N3-C4-C5", "value_degrees": 112.1}
{"angle": "C4-C5-Br6", "value_degrees": 111.2}

CP(C)c1ccc([C@@H](O)[C@@]2([N+](=O)[O-])CC[C@@H]3CC[C@H]3C2)cc1O

{"bond": "C1-P2", "length_angstrom": 1.833}
{"bond": "P2-C3", "length_angstrom": 1.833}
{"bond": "P2-C4", "length_angstrom": 1.826}
{"bond": "C4:C5", "length_angstrom": 1.399}
{"bond": "C5:C6", "length_angstrom": 1.385}
{"bond": "C6:C7", "length_angstrom": 1.398}
{"bond": "C7-C8", "length_angstrom": 1.515}
{"bond": "C8-O9", "length_angstrom": 1.407}
{"bond": "C8-C10", "length_angstrom": 1.560}
{"bond": "C10-N11", "length_angstrom": 1.528}
{"bond": "N11=O12", "length_angstrom": 1.215}
{"bond": "N11-O13", "length_angstrom": 1.231}
{"bond": "C10-C14", "length_angstrom": 1.539}
{"bond": "C14-C15", "length_angstrom": 1.541}
{"bond": "C15-C16", "length_angstrom": 1.506}
{"bond": "C16-C17", "length_angstrom": 1.543}
{"bond": "C17-C18", "length_angstrom": 1.559}
{"bond": "C18-C19", "length_angstrom": 1.543}
{"bond": "C19-C20", "length_angstrom": 1.507}
{"bond": "C7:C21", "length_angstrom": 1.387}
{"bond": "C21:C22", "length_angstrom": 1.394}
{"bond": "C22-O23", "length_angstrom": 1.357}
{"bond": "C22:C4", "length_angstrom": 1.400}
{"bond": "C20-C10", "length_angstrom": 1.544}
{"bond": "C19-C16", "length_angstrom": 1.523}

{"angle": "C1-P2-C3", "value_degrees": 100.3}
{"angle": "C1-P2-C4", "value_degrees": 101.2}
{"angle": "C3-P2-C4", "value_degrees": 101.3}
{"angle": "P2-C4-C5", "value_degrees": 123.8}
{"angle": "P2-C4-C22", "value_degrees": 118.4}
{"angle": "C5-C4-C22", "value_degrees": 117.8}
{"angle": "C4-C5-C6", "value_degrees": 121.8}
{"angle": "C5-C6-C7", "value_degrees": 119.6}
{"angle": "C6-C7-C8", "value_degrees": 121.0}
{"angle": "C6-C7-C21", "value_degrees": 119.4}
{"angle": "C8-C7-C21", "value_degrees": 119.6}
{"angle": "C7-C8-O9", "value_degrees": 112.5}
{"angle": "C7-C8-C10", "value_degrees": 113.1}
{"angle": "O9-C8-C10", "value_degrees": 112.3}

CP(C)c1ccc([C@@H](O)[C@@]2([N+](=O)[O-])CC[C@H]3CC[C@@H]3C2)cc1O

{"bond": "C1-P2", "length_angstrom": 1.832}
{"bond": "P2-C3", "length_angstrom": 1.833}
{"bond": "P2-C4", "length_angstrom": 1.825}
{"bond": "C4:C5", "length_angstrom": 1.400}
{"bond": "C5:C6", "length_angstrom": 1.385}
{"bond": "C6:C7", "length_angstrom": 1.397}
{"bond": "C7-C8", "length_angstrom": 1.508}
{"bond": "C8-O9", "length_angstrom": 1.413}
{"bond": "C8-C10", "length_angstrom": 1.554}
{"bond": "C10-N11", "length_angstrom": 1.554}
{"bond": "N11=O12", "length_angstrom": 1.227}
{"bond": "N11-O13", "length_angstrom": 1.216}
{"bond": "C10-C14", "length_angstrom": 1.555}
{"bond": "C14-C15", "length_angstrom": 1.543}
{"bond": "C15-C16", "length_angstrom": 1.505}
{"bond": "C16-C17", "length_angstrom": 1.544}
{"bond": "C17-C18", "length_angstrom": 1.558}
{"bond": "C18-C19", "length_angstrom": 1.542}
{"bond": "C19-C20", "length_angstrom": 1.507}
{"bond": "C7:C21", "length_angstrom": 1.387}
{"bond": "C21:C22", "length_angstrom": 1.395}
{"bond": "C22-O23", "length_angstrom": 1.357}
{"bond": "C22:C4", "length_angstrom": 1.400}
{"bond": "C20-C10", "length_angstrom": 1.554}
{"bond": "C19-C16", "length_angstrom": 1.522}

{"angle": "C1-P2-C3", "value_degrees": 100.3}
{"angle": "C1-P2-C4", "value_degrees": 101.4}
{"angle": "C3-P2-C4", "value_degrees": 101.2}
{"angle": "P2-C4-C5", "value_degrees": 123.9}
{"angle": "P2-C4-C22", "value_degrees": 118.2}
{"angle": "C5-C4-C22", "value_degrees": 117.9}
{"angle": "C4-C5-C6", "value_degrees": 121.8}
{"angle": "C5-C6-C7", "value_degrees": 119.6}
{"angle": "C6-C7-C8", "value_degrees": 120.5}
{"angle": "C6-C7-C21", "value_degrees": 119.6}
{"angle": "C8-C7-C21", "value_degrees": 119.9}
{"angle": "C7-C8-O9", "value_degrees": 107.3}
{"angle": "C7-C8-C10", "value_degrees": 113.4}
{"angle": "O9-C8-C10", "value_degrees": 111.6}

CP(C)c1ccc([C@@H](O)[C@@]2([N+](=O)[O-])CC[C@H]3CC[C@H]3C2)cc1O

{"bond": "C1-P2", "length_angstrom": 1.833}
{"bond": "P2-C3", "length_angstrom": 1.833}
{"bond": "P2-C4", "length_angstrom": 1.825}
{"bond": "C4:C5", "length_angstrom": 1.399}
{"bond": "C5:C6", "length_angstrom": 1.385}
{"bond": "C6:C7", "length_angstrom": 1.397}
{"bond": "C7-C8", "length_angstrom": 1.508}
{"bond": "C8-O9", "length_angstrom": 1.408}
{"bond": "C8-C10", "length_angstrom": 1.562}
{"bond": "C10-N11", "length_angstrom": 1.528}
{"bond": "N11=O12", "length_angstrom": 1.230}
{"bond": "N11-O13", "length_angstrom": 1.217}
{"bond": "C10-C14", "length_angstrom": 1.524}
{"bond": "C14-C15", "length_angstrom": 1.526}
{"bond": "C15-C16", "length_angstrom": 1.517}
{"bond": "C16-C17", "length_angstrom": 1.546}
{"bond": "C17-C18", "length_angstrom": 1.547}
{"bond": "C18-C19", "length_angstrom": 1.547}
{"bond": "C19-C20", "length_angstrom": 1.530}
{"bond": "C7:C21", "length_angstrom": 1.387}
{"bond": "C21:C22", "length_angstrom": 1.395}
{"bond": "C22-O23", "length_angstrom": 1.356}
{"bond": "C22:C4", "length_angstrom": 1.402}
{"bond": "C20-C10", "length_angstrom": 1.522}
{"bond": "C19-C16", "length_angstrom": 1.552}

{"angle": "C1-P2-C3", "value_degrees": 100.3}
{"angle": "C1-P2-C4", "value_degrees": 101.2}
{"angle": "C3-P2-C4", "value_degrees": 101.4}
{"angle": "P2-C4-C5", "value_degrees": 123.8}
{"angle": "P2-C4-C22", "value_degrees": 118.3}
{"angle": "C5-C4-C22", "value_degrees": 117.9}
{"angle": "C4-C5-C6", "value_degrees": 121.5}
{"angle": "C5-C6-C7", "value_degrees": 119.8}
{"angle": "C6-C7-C8", "value_degrees": 120.0}
{"angle": "C6-C7-C21", "value_degrees": 119.8}
{"angle": "C8-C7-C21", "value_degrees": 120.3}
{"angle": "C7-C8-O9", "value_degrees": 108.0}
{"angle": "C7-C8-C10", "value_degrees": 111.8}
{"angle": "O9-C8-C10", "value_degrees": 112.2}

CP(C)c1ccc([C@@H](O)[C@]2([N+](=O)[O-])CC[C@@H]3CC[C@@H]3C2)cc1O

{"bond": "C1-P2", "length_angstrom": 1.833}
{"bond": "P2-C3", "length_angstrom": 1.833}
{"bond": "P2-C4", "length_angstrom": 1.826}
{"bond": "C4:C5", "length_angstrom": 1.399}
{"bond": "C5:C6", "length_angstrom": 1.385}
{"bond": "C6:C7", "length_angstrom": 1.397}
{"bond": "C7-C8", "length_angstrom": 1.507}
{"bond": "C8-O9", "length_angstrom": 1.409}
{"bond": "C8-C10", "length_angstrom": 1.561}
{"bond": "C10-N11", "length_angstrom": 1.528}
{"bond": "N11=O12", "length_angstrom": 1.229}
{"bond": "N11-O13", "length_angstrom": 1.218}
{"bond": "C10-C14", "length_angstrom": 1.523}
{"bond": "C14-C15", "length_angstrom": 1.528}
{"bond": "C15-C16", "length_angstrom": 1.518}
{"bond": "C16-C17", "length_angstrom": 1.546}
{"bond": "C17-C18", "length_angstrom": 1.547}
{"bond": "C18-C19", "length_angstrom": 1.546}
{"bond": "C19-C20", "length_angstrom": 1.527}
{"bond": "C7:C21", "length_angstrom": 1.387}
{"bond": "C21:C22", "length_angstrom": 1.395}
{"bond": "C22-O23", "length_angstrom": 1.356}
{"bond": "C22:C4", "length_angstrom": 1.401}
{"bond": "C20-C10", "length_angstrom": 1.521}
{"bond": "C19-C16", "length_angstrom": 1.552}

{"angle": "C1-P2-C3", "value_degrees": 100.2}
{"angle": "C1-P2-C4", "value_degrees": 101.1}
{"angle": "C3-P2-C4", "value_degrees": 101.3}
{"angle": "P2-C4-C5", "value_degrees": 123.7}
{"angle": "P2-C4-C22", "value_degrees": 118.4}
{"angle": "C5-C4-C22", "value_degrees": 117.9}
{"angle": "C4-C5-C6", "value_degrees": 121.5}
{"angle": "C5-C6-C7", "value_degrees": 119.8}
{"angle": "C6-C7-C8", "value_degrees": 119.8}
{"angle": "C6-C7-C21", "value_degrees": 119.8}
{"angle": "C8-C7-C21", "value_degrees": 120.5}
{"angle": "C7-C8-O9", "value_degrees": 108.1}
{"angle": "C7-C8-C10", "value_degrees": 112.1}
{"angle": "O9-C8-C10", "value_degrees": 111.9}